Effects of one substituent (computed, gas phase, 298.15 K, ±0.02 eV):

Bond dissociation enthalpy

substituent      molecule                  product                            bond dissociation enthalpy (eV)
dimethylamino    CC(=O)OCCCCCN(C)C         CC(=O)O[CH]CCCCN(C)C + [H]         4.231
H                CCCCCOC(C)=O              CCCC[CH]OC(C)=O + [H]              4.243
mercapto         CC(=O)OCCCCCS             CC(=O)O[CH]CCCCS + [H]             4.292
vinyl            C=CCCCCCOC(C)=O           C=CCCCC[CH]OC(C)=O + [H]           4.250
isopropyl        CC(=O)OCCCCCC(C)C         CC(=O)O[CH]CCCCC(C)C + [H]         4.250
acetamido        CC(=O)NCCCCCOC(C)=O       CC(=O)NCCCC[CH]OC(C)=O + [H]       4.231
cyclopropyl      CC(=O)OCCCCCC1CC1         CC(=O)O[CH]CCCCC1CC1 + [H]         4.251
ethyl            CCCCCCCOC(C)=O            CCCCCC[CH]OC(C)=O + [H]            4.252
nitro            CC(=O)OCCCCC[N+](=O)[O-]  CC(=O)O[CH]CCCC[N+](=O)[O-] + [H]  4.231
methyl           CCCCCCOC(C)=O             CCCCC[CH]OC(C)=O + [H]             4.255
methylsulfonyl   CC(=O)OCCCCCS(C)(=O)=O    CC(=O)O[CH]CCCCS(C)(=O)=O + [H]    4.213
methoxycarbonyl  COC(=O)CCCCCOC(C)=O       COC(=O)CCCC[CH]OC(C)=O + [H]       4.248
carbamoyl        CC(=O)OCCCCCC(N)=O        CC(=O)O[CH]CCCCC(N)=O + [H]        4.317
bromo            CC(=O)OCCCCCBr            CC(=O)O[CH]CCCCBr + [H]            4.260
methylthio       CSCCCCCOC(C)=O            CSCCCC[CH]OC(C)=O + [H]            4.259
phenyl           CC(=O)OCCCCCc1ccccc1      CC(=O)O[CH]CCCCc1ccccc1 + [H]      4.310
hydroxy          CC(=O)OCCCCCO             CC(=O)O[CH]CCCCO + [H]             4.353
carboxy          CC(=O)OCCCCCC(=O)O        CC(=O)O[CH]CCCCC(=O)O + [H]        4.225
benzyl           CC(=O)OCCCCCCc1ccccc1     CC(=O)O[CH]CCCCCc1ccccc1 + [H]     4.163
chloro           CC(=O)OCCCCCCl            CC(=O)O[CH]CCCCCl + [H]            4.261

substituent       molecule                         product                                bond dissociation enthalpy (eV)
H                 C=CC(NC(C)=O)OC(C)=O             C=C[CH]NC(C)=O + CC([O])=O             3.089
4-methylphenyl    C=CC(NC(C)=O)OC(=O)Cc1ccc(C)cc1  C=C[CH]NC(C)=O + Cc1ccc(CC([O])=O)cc1  3.126
carboxy           C=CC(NC(C)=O)OC(=O)CC(=O)O       C=C[CH]NC(C)=O + [O]C(=O)CC(=O)O       3.178
propynyl          C=CC(NC(C)=O)OC(=O)CC#CC         C=C[CH]NC(C)=O + CC#CCC([O])=O         3.067
trifluoromethoxy  C=CC(NC(C)=O)OC(=O)COC(F)(F)F    C=C[CH]NC(C)=O + [O]C(=O)COC(F)(F)F    3.208
2-furyl           C=CC(NC(C)=O)OC(=O)Cc1ccco1      C=C[CH]NC(C)=O + [O]C(=O)Cc1ccco1      3.086

Deprotonation enthalpy

substituent       molecule           product               deprotonation enthalpy (eV)
trifluoromethyl   NC(O)CC(F)(F)F     NC([O-])CC(F)(F)F     15.706
2-furyl           NC(O)Cc1ccco1      NC([O-])Cc1ccco1      15.915
phenoxy           NC(O)COc1ccccc1    NC([O-])COc1ccccc1    15.895
trifluoromethoxy  NC(O)COC(F)(F)F    NC([O-])COC(F)(F)F    15.674
difluoromethyl    NC(O)CC(F)F        NC([O-])CC(F)F        15.630
mercapto          NC(O)CS            NC([O-])CS            15.765
aminomethyl       NCCC(N)O           NCCC(N)[O-]           15.920
phenyl            NC(O)Cc1ccccc1     NC([O-])Cc1ccccc1     15.873
4-pyridyl         NC(O)Cc1ccncc1     NC([O-])Cc1ccncc1     15.644
methylthio        CSCC(N)O           CSCC(N)[O-]           15.852
4-aminophenyl     Nc1ccc(CC(N)O)cc1  Nc1ccc(CC(N)[O-])cc1  15.953
cyano             N#CCC(N)O          N#CCC(N)[O-]          15.507
cyclobutyl        NC(O)CC1CCC1       NC([O-])CC1CCC1       15.986
chloro            NC(O)CCl           NC([O-])CCl           15.754
H                 CC(N)O             CC(N)[O-]             16.136
acetoxy           CC(=O)OCC(N)O      CC(=O)OCC(N)[O-]      15.876
acetamido         CC(=O)NCC(N)O      CC(=O)NCC(N)[O-]      15.650
methoxy           COCC(N)O           COCC(N)[O-]           16.007
silyl             NC(O)C[SiH3]       NC([O-])C[SiH3]       15.841
benzyl            NC(O)CCc1ccccc1    NC([O-])CCc1ccccc1    15.818